Reaction enthalpies from bond strengths, computed (gas phase, 298.15 K, bond dissociation enthalpies in kJ/mol, ±2 kJ/mol):

allylbenzene (C=CCc1ccccc1) + hydrogen ([H][H]) → ethylene (C=C) + toluene (Cc1ccccc1)
Broken: C-C in allylbenzene (C=CCc1ccccc1) 369, H-H in hydrogen ([H][H]) 435
Formed: C-H in ethylene (C=C) 462, C-H in toluene (Cc1ccccc1) 375
ΔH = 804 - 837 = -33 kJ/mol